Tautomers, computed (gas phase, 298.15 K, from a machine-learned potential, ±0.02 eV):

tautomer A: tautomer B, ΔH (A to B) (eV), ΔG (A to B) (eV)
C=C(O)C(N)(O)Cc1ccc(OC)cc1: COc1ccc(CC(N)(O)C(C)=O)cc1, -0.485, -0.522
CC(=O)Nc1cc(C(=O)O)n[nH]1: CC(=O)Nc1cc(C(=O)O)[nH]n1, -0.025, -0.042
C=C(O)N=C1CC(C(=O)O)=NN1: CC(=O)Nc1cc(C(=O)O)[nH]n1, -1.690, -1.721
CC(=O)N=C1CC(C(=O)O)=NN1: CC(=O)Nc1cc(C(=O)O)[nH]n1, -0.810, -0.834
CC(=O)NC1=NN=C(C(=O)O)C1: CC(=O)Nc1cc(C(=O)O)[nH]n1, -0.763, -0.763